**Bond lengths and angles, computed (gas phase, atoms numbered as in the SMILES, hydrogens last)**

C[Si](C)(C)c1cccc(NO)c1:

bond,length (Å)
C1-Si2,1.868
Si2-C3,1.868
Si2-C4,1.868
Si2-C5,1.874
C5:C6,1.403
C6:C7,1.388
C7:C8,1.392
C8:C9,1.389
C9-N10,1.415
N10-O11,1.423
C9:C12,1.397
C12:C5,1.395

angle,value (degrees)
C1-Si2-C3,109.9
C1-Si2-C4,109.8
C1-Si2-C5,109.5
C3-Si2-C4,109.4
C3-Si2-C5,109.1
C4-Si2-C5,109.1
Si2-C5-C6,120.4
Si2-C5-C12,121.6
C6-C5-C12,117.9
C5-C6-C7,120.7
C6-C7-C8,120.8
C7-C8-C9,119.2
C8-C9-N10,122.0
C8-C9-C12,120.0

C[Si](C)(C)c1cccc(NO)c1O:

bond,length (Å)
C1-Si2,1.869
Si2-C3,1.866
Si2-C4,1.866
Si2-C5,1.879
C5:C6,1.398
C6:C7,1.394
C7:C8,1.387
C8:C9,1.390
C9-N10,1.433
N10-O11,1.448
C9:C12,1.396
C12-O13,1.359
C12:C5,1.399

angle,value (degrees)
C1-Si2-C3,109.6
C1-Si2-C4,109.6
C1-Si2-C5,107.9
C3-Si2-C4,110.3
C3-Si2-C5,109.7
C4-Si2-C5,109.6
Si2-C5-C6,122.2
Si2-C5-C12,121.1
C6-C5-C12,116.7
C5-C6-C7,122.5
C6-C7-C8,119.4
C7-C8-C9,119.7
C8-C9-N10,123.6
C8-C9-C12,120.1

C[Si](C)(C)c1cccc2c(C#N)cccc12:

bond,length (Å)
C1-Si2,1.870
Si2-C3,1.870
Si2-C4,1.868
Si2-C5,1.886
C5:C6,1.381
C6:C7,1.412
C7:C8,1.368
C8:C9,1.415
C9:C10,1.426
C10-C11,1.434
C11#N12,1.159
C10:C13,1.377
C13:C14,1.405
C14:C15,1.372
C15:C16,1.419
C16:C5,1.434
C16:C9,1.422

angle,value (degrees)
C1-Si2-C3,110.8
C1-Si2-C4,108.3
C1-Si2-C5,110.4
C3-Si2-C4,108.0
C3-Si2-C5,110.7
C4-Si2-C5,108.6
Si2-C5-C6,118.5
Si2-C5-C16,123.8
C6-C5-C16,117.7
C5-C6-C7,122.3
C6-C7-C8,120.3
C7-C8-C9,119.9
C8-C9-C10,121.4
C8-C9-C16,119.8